Tautomers, calculated (isolated molecules, 298.15 K, machine-learned potential, ±2 kJ/mol):

tautomer A,tautomer B,ΔH (A to B) (kJ/mol),ΔG (A to B) (kJ/mol)
CCOC1=COC(=C(C)C)N1,CCOc1coc(C(C)C)n1,-107,-105